Reaction enthalpies from bond strengths, computed (gas phase, 298.15 K, bond dissociation enthalpies in kJ/mol, machine-learned potential, ±1.9 kJ/mol)

CSN1CC(C)CC1=O + [H][H] (hydrogen) -> CS (methanethiol) + CC1CNC(=O)C1: ΔH -74 kJ/mol
  broken: S-N in CSN1CC(C)CC1=O 303, H-H in [H][H] (hydrogen) 435
  formed: S-H in CS (methanethiol) 360, N-H in CC1CNC(=O)C1 452

CN=CCCl + S (hydrogen sulfide) -> CN=CCS + Cl (hydrogen chloride): ΔH -17 kJ/mol
  broken: C-Cl in CN=CCCl 301, S-H in S (hydrogen sulfide) 380
  formed: C-S in CN=CCS 267, Cl-H in Cl (hydrogen chloride) 431